# Proton affinities, calculated (gas phase, 298.15 K, from a machine-learned potential, ±0.02 eV)

## CSc1nn[nH]c1C(N)=O

ion formed,atom,proton affinity (eV)
CSc1[nH+]n[nH]c1C(N)=O,N,9.237
CSc1n[nH+][nH]c1C(N)=O,N,8.789
CSc1nn[nH]c1C(N)=[OH+],O,8.759
C[SH+]c1nn[nH]c1C(N)=O,S,8.376

## [SiH3]C1C=CNC=C1

ion formed,atom,proton affinity (eV)
[SiH3]C1C=C[NH2+]C=C1,N,9.139

## C=C(O)C=COC(C)=O

ion formed,atom,proton affinity (eV)
C=C(O)C=COC(C)=[OH+],O,8.591